**Calculated reaction enthalpies from bond strengths (isolated molecules, 298.15 K, bond dissociation enthalpies in kcal/mol, ±0.5 kcal/mol)**

O=C=CC(F)(F)F + CCl → CC(=C=O)C(F)(F)F + Cl
Broken: C-H in O=C=CC(F)(F)F 109.3, C-Cl in CCl 83.6
Formed: C-C in CC(=C=O)C(F)(F)F 98.4, H-Cl in Cl 103.0
ΔH = 192.9 - 201.4 = -8.5 kcal/mol

CCCC(=O)N(C)C + C → CCC(=O)N(C)C + CC
Broken: C-C in CCCC(=O)N(C)C 85.9, C-H in C 104.7
Formed: C-C in CCC(=O)N(C)C 86.9, C-H in CC 101.0
ΔH = 190.6 - 187.9 = 2.7 kcal/mol

CCCC(Cl)C1CC1 + N → NC(Cl)C1CC1 + CCC
Broken: C-C in CCCC(Cl)C1CC1 86.4, N-H in N 107.2
Formed: C-N in NC(Cl)C1CC1 86.9, C-H in CCC 101.4
ΔH = 193.6 - 188.3 = 5.3 kcal/mol